Geometry, computed (isolated molecules, Å, at the energy minimum)

40
C13H20N6S
H 0.92 2.55 3.85
C 0.91 1.62 0.53
H -3.72 -3.85 -3.22
C -1.57 -2.26 -5.26
N -1.59 0.20 1.76
C -0.79 1.19 2.45
H 0.42 -2.50 0.98
H -1.25 -2.13 -6.29
N -0.62 -0.91 -2.14
H 0.26 0.91 -1.28
H 1.65 -0.97 -0.46
H 0.46 2.58 0.24
H -1.71 0.50 0.80
H -1.33 2.14 2.36
H 2.99 3.77 3.22
C 0.31 -1.42 1.14
N 0.23 0.62 -0.30
C 1.17 2.68 2.80
C 0.60 -0.77 -0.21
C -2.92 -3.21 -3.57
C -2.59 -3.13 -4.92
S 3.17 3.19 0.96
C 0.67 1.45 2.04
H 0.65 3.57 2.44
H 1.09 -1.14 1.84
H 1.29 0.61 2.38
C 2.67 2.89 2.67
C -1.30 -1.72 -3.10
C 2.41 1.72 0.23
H -0.79 0.95 3.52
H -3.12 -3.70 -5.66
H 3.22 2.03 3.06
H 2.57 1.80 -0.84
N -2.27 -2.51 -2.64
N -0.92 -1.53 -4.35
H 2.93 0.83 0.59
H -1.81 -1.75 1.16
H -1.09 -1.56 2.75
C -1.08 -1.16 1.73
N -0.12 -1.58 -1.23
SMILES: c1cnc(/N=N/[C@@H]2CCNC[C@@H]3CCSC[C@H]3N2)nc1

17
C6H4N6S
H 1.79 0.00 3.00
H -0.13 2.28 -2.08
C 1.20 -0.67 -2.32
N -0.04 -0.87 3.48
C 0.73 -0.07 2.77
S -1.57 -0.71 2.90
C -0.72 0.53 -0.97
H 2.00 -1.17 -2.86
N -0.58 -0.77 -0.75
N -2.01 1.08 0.88
N 1.04 0.64 -2.56
C 0.39 -1.37 -1.44
C -1.07 0.40 1.70
N -1.80 1.22 -0.34
N 0.20 0.67 1.76
H 0.52 -2.43 -1.28
C 0.05 1.23 -1.90
SMILES: c1cnc(/N=N\c2ncns2)cn1

33
C10H14N8S
H 1.22 -0.08 -0.86
C -1.22 0.73 0.65
N -0.15 -1.97 -3.09
H 0.40 0.34 4.37
C 1.57 -0.98 -4.48
C 0.68 0.63 2.23
H -1.27 0.28 2.68
C -2.47 -0.36 -0.99
C 2.85 0.78 1.58
H -2.58 2.44 0.65
N -1.51 -0.59 0.09
N 1.65 -0.50 -3.28
H -2.99 1.57 -1.37
N 2.40 0.47 3.89
H -3.19 0.98 1.45
N -0.67 0.67 1.97
H 3.56 0.91 0.78
N 0.54 -0.73 -1.23
C 3.28 0.64 2.89
H -1.99 -0.27 -1.97
C 0.65 -1.09 -2.53
C -2.60 1.35 0.61
H 2.24 -0.69 -5.28
H 4.32 0.64 3.14
H 0.21 -1.59 0.62
S 0.32 -2.12 -4.67
C 1.12 0.47 3.57
H -3.16 -1.21 -1.04
H -0.70 -2.30 -0.73
N 1.55 0.77 1.24
N -3.18 0.88 -0.65
C -0.35 -1.37 -0.29
H -0.52 1.30 0.03
SMILES: c1cnc(N[C@@H]2CNCN2CNc2ncsn2)cn1

35
C12H18N4O
C 1.40 1.58 -0.74
C -3.78 -2.80 1.16
N -1.25 -0.40 0.74
H -1.18 2.18 -1.18
H -3.19 0.12 -1.10
N -4.51 -1.39 -0.60
C -2.44 -1.08 0.55
H -0.86 -0.63 1.65
C 0.31 0.83 -1.49
N -2.65 -2.13 1.34
H 1.21 2.65 -0.89
H 0.35 1.06 -2.55
H -5.63 -3.00 0.07
H 3.87 0.49 1.19
C -1.13 1.01 0.44
H 3.60 -1.24 1.00
H 3.50 2.04 -0.82
C 1.27 1.30 0.76
H 2.85 1.39 -2.32
H -3.94 -3.66 1.80
N -1.01 1.20 -0.98
H 1.85 2.04 1.31
H -2.01 1.56 0.77
C 2.82 1.28 -1.23
H 0.42 -0.25 -1.38
C 3.33 -0.09 -0.81
C 1.79 -0.08 1.15
H 4.36 -0.22 -1.15
O -0.07 1.54 1.21
C 3.23 -0.26 0.70
H 1.17 -0.85 0.69
C -4.71 -2.44 0.20
H 1.69 -0.19 2.23
H 2.74 -0.88 -1.30
C -3.38 -0.71 -0.44
SMILES: c1cnc(N[C@@H]2NC[C@@H]3CCCC[C@@H]3O2)cn1